**Conformers of COC(=O)[C@H]1CC[C@]2(F)CCCC[C@H](N)[C@H]12, computed (gas phase, atoms numbered as in the SMILES, hydrogens last, from a machine-learned potential, ±0.004 eV)**

{"conformer": "1", "shape": "C1-O2-C3-O4 -1°; O2-C3-C5-C6 -179°; C13-C14-N15-H34 -46°", "delta_e_ev": 0.000}
{"conformer": "2", "shape": "C1-O2-C3-O4 1°; O2-C3-C5-C6 -33°; C13-C14-N15-H34 37°", "delta_e_ev": 0.003}
{"conformer": "3", "shape": "C1-O2-C3-O4 1°; O2-C3-C5-C6 61°; C13-C14-N15-H34 46°", "delta_e_ev": 0.003}
{"conformer": "4", "shape": "C1-O2-C3-O4 1°; O2-C3-C5-C6 -35°; C13-C14-N15-H34 37°", "delta_e_ev": 0.010}
{"conformer": "5", "shape": "C1-O2-C3-O4 1°; O2-C3-C5-C6 -38°; C13-C14-N15-H34 38°", "delta_e_ev": 0.013}